Computed conformers (gas phase, atoms numbered as in the SMILES, hydrogens last, ±0.4 kJ/mol)

**C[C@@H](CCl)c1ncns1**

conformer,shape,energy above the lowest (kJ/mol)
1,C1-C2-C3-Cl4 -175°; C1-C2-C5-N6 -57°,0.0
2,C1-C2-C3-Cl4 -65°; C1-C2-C5-N6 -73°,1.1
3,C1-C2-C3-Cl4 -64°; C1-C2-C5-N6 179°,1.2
4,C1-C2-C3-Cl4 -173°; C1-C2-C5-N6 81°,5.6

**C#C[C@@H]1COC(=O)[C@@H]1C(F)(F)F**

conformer,shape,energy above the lowest (kJ/mol)
1,C6-C8-C9-F10 -65°,0.0
2,C6-C8-C9-F10 -48°,2.5

**C=COC(F)(F)F**

conformer,shape,energy above the lowest (kJ/mol)
1,C1-C2-O3-C4 180°; C2-O3-C4-F5 -60°,0.0
2,C1-C2-O3-C4 1°; C2-O3-C4-F5 180°,4.2

**CC(C)(C)C1NCCCN1**

conformer,shape,energy above the lowest (kJ/mol)
1,C1-C2-C5-N6 -54°; C2 on C5 equatorial,0.0
2,C1-C2-C5-N6 65°,23.5
3,C1-C2-C5-N6 -54°,23.7
4,C1-C2-C5-N6 -177°,30.2

**CO/C=C/[C@@H]1C[C@H]1[C@H]1CO1**

conformer,shape,energy above the lowest (kJ/mol)
1,C1-O2-C3-C4 1°; C3-C4-C5-C6 -30°; C6-C7-C8-C9 -45°,0.0
2,C1-O2-C3-C4 -1°; C3-C4-C5-C6 102°; C6-C7-C8-C9 -45°,0.8
3,C1-O2-C3-C4 1°; C3-C4-C5-C6 -29°; C6-C7-C8-C9 -165°,3.5
4,C1-O2-C3-C4 0°; C3-C4-C5-C6 102°; C6-C7-C8-C9 -167°,4.1
5,C1-O2-C3-C4 -1°; C3-C4-C5-C6 106°; C6-C7-C8-C9 72°,6.7

**CO/C=C\[C@@H]1C[C@@H]1[C@@H]1CO1**

conformer,shape,energy above the lowest (kJ/mol)
1,C1-O2-C3-C4 175°; C3-C4-C5-C6 -151°; C6-C7-C8-C9 56°,0.0
2,C1-O2-C3-C4 165°; C3-C4-C5-C6 -151°; C6-C7-C8-C9 56°,0.0
3,C1-O2-C3-C4 -173°; C3-C4-C5-C6 150°; C6-C7-C8-C9 59°,7.5
4,C1-O2-C3-C4 -168°; C3-C4-C5-C6 144°; C6-C7-C8-C9 176°,9.1